A distorted molecule, calculated positions (Å) and forces (kcal/mol/Å, ±0.2). Atoms in the order of the SMILES, hydrogens last

## CC/C=C/C=C\C=C/C1CC1

Energy above the relaxed shape: 37.3 kcal/mol

atom  x (Å)   y (Å)   z (Å)   Fx (kcal/mol/Å)  Fy (kcal/mol/Å)  Fz (kcal/mol/Å)
C1    0.541   0.993   2.702   -111.1           -73.2            27.6
C2    1.460   -0.165  2.672   55.1             0.1              48.6
C3    1.895   -0.674  1.347   -10.1            15.3             46.6
C4    1.434   -0.179  0.242   -15.0            7.8              -87.1
C5    1.893   -0.657  -1.098  18.5             -19.1            74.1
C6    1.449   -0.276  -2.265  2.5              -29.3            -55.8
C7    0.346   0.584   -2.553  97.7             70.0             -75.5
C8    -0.830  0.687   -2.077  -98.8            -38.9            58.0
C9    -1.418  -0.402  -1.162  -79.2            99.9             -20.1
C10   -2.350  0.070   -0.031  -3.7             -4.7             5.3
C11   -2.985  -0.644  -1.239  77.0             120.3            -1.7
H12   -0.469  0.656   2.249   30.0             8.9              6.6
H13   0.180   1.167   3.731   17.2             11.0             -7.9
H14   0.751   1.825   2.168   30.2             61.1             -29.2
H15   2.376   0.205   3.283   -21.1            -20.6            -24.0
H16   1.075   -0.993  3.303   0.9              9.2              -9.2
H17   2.604   -1.436  1.323   26.3             -27.6            0.6
H18   0.664   0.573   0.200   -0.4             5.2              6.2
H19   2.680   -1.414  -1.033  -0.8             8.2              -5.0
H20   1.953   -0.699  -3.165  -7.8             8.2              16.4
H21   0.685   1.393   -3.309  -17.8            -26.4            25.3
H22   -1.475  1.510   -2.366  -2.3             -3.7             0.4
H23   -0.815  -1.187  -0.976  40.0             -57.6            13.7
H24   -2.270  -0.491  0.955   -6.3             18.3             -34.0
H25   -2.568  1.169   0.072   10.3             -31.0            -2.8
H26   -3.266  -1.571  -1.114  -35.3            -105.2           12.6
H27   -3.508  -0.038  -1.984  4.0              -6.3             10.4

Bond to hydrogen, length, relaxed length, force on H away from its neighbour:
C1–H12 1.157 1.089 -31.4
C1–H13 1.104 1.089 -11.3
C1–H14 1.011 1.089 72.0
C2–H15 1.162 1.095 -35.8
C2–H16 1.110 1.095 -12.4
C3–H17 1.041 1.087 38.1
C4–H18 1.077 1.082 3.7
C5–H19 1.094 1.085 -6.5
C6–H20 1.115 1.084 -19.9
C7–H21 1.158 1.086 -40.2
C8–H22 1.085 1.086 -1.5
C9–H23 1.007 1.080 71.4
C10–H24 1.137 1.080 -38.9
C10–H25 1.125 1.080 -32.5
C11–H26 0.977 1.079 111.6
C11–H27 1.094 1.081 -12.5